Computed reaction enthalpies from bond strengths (isolated molecules, 298.15 K, bond dissociation enthalpies in kJ/mol, ±2 kJ/mol)

NCCc1cccnn1 + chloromethane (CCl) -> methylamine (CN) + ClCCc1cccnn1: ΔH 2.7 kJ/mol
  broken: N-C in NCCc1cccnn1 363.5, C-Cl in chloromethane (CCl) 349.7
  formed: N-C in methylamine (CN) 352.4, C-Cl in ClCCc1cccnn1 358.1